Computed bond dissociation enthalpies of CSCC=Cc1ccccc1 (gas phase, 298.15 K, ±0.02 eV)

bond	radicals formed	bond dissociation enthalpy (eV)
C-S	C[S] + [CH2]C=Cc1ccccc1	2.392
C-S	methyl radical ([CH3]) + [S]CC=Cc1ccccc1	3.250
C-H	CS[CH]C=Cc1ccccc1 + hydrogen atom ([H])	3.390
C-H	[CH2]SCC=Cc1ccccc1 + hydrogen atom ([H])	4.078
C-C	[CH2]SC + [CH]=Cc1ccccc1	4.102
C-H	CSCC=[C]c1ccccc1 + hydrogen atom ([H])	4.515
C-H	CSC[C]=Cc1ccccc1 + hydrogen atom ([H])	4.741
C-H	CSCC=Cc1[c]cccc1 + hydrogen atom ([H])	4.861
C-H	CSCC=Cc1c[c]ccc1 + hydrogen atom ([H])	4.881
C-H	CSCC=Cc1cc[c]cc1 + hydrogen atom ([H])	4.900
C-C	[CH]=CCSC + phenyl radical ([c]1ccccc1)	5.074